# Reaction enthalpies from bond strengths (computed, gas phase, 298.15 K, bond dissociation enthalpies in kcal/mol, ±0.6 kcal/mol)

COc1cc(N(C)C)cc(C(C)(C)C)n1 + Cl (hydrogen chloride) -> COc1nc(C(C)(C)C)cc(N(C)C)c1Cl + [H][H] (hydrogen): ΔH 20.3 kcal/mol
  broken: C-H in COc1cc(N(C)C)cc(C(C)(C)C)n1 114.1, Cl-H in Cl (hydrogen chloride) 103.0
  formed: C-Cl in COc1nc(C(C)(C)C)cc(N(C)C)c1Cl 92.7, H-H in [H][H] (hydrogen) 104.1